Calculated geometry (gas phase, Å, at the energy minimum)

29
C12H14N2O
N 2.51 1.86 -0.99
C -3.48 -2.14 0.59
C 3.57 2.70 -1.26
H 0.17 -1.16 1.29
H -0.45 2.71 1.59
N -2.79 -4.42 0.14
H 0.39 0.41 -0.32
H 2.44 1.00 -1.51
C 0.50 1.35 0.22
H 5.48 2.62 -2.17
H 1.70 3.09 0.46
H -4.51 -2.42 0.42
O 3.73 3.75 -0.67
C -0.52 1.70 1.18
H 4.13 2.64 -3.31
H -2.29 1.41 2.24
C 4.48 2.23 -2.36
H 4.52 1.15 -2.44
H -0.37 -3.46 0.63
C 1.54 2.15 -0.05
C -0.85 -1.42 1.06
H -2.04 -4.93 -0.30
C -1.85 -0.44 1.19
C -1.56 0.95 1.57
H -3.97 -0.12 1.07
C -1.16 -2.72 0.70
C -3.17 -0.84 0.96
C -2.48 -3.10 0.45
H -3.65 -4.53 -0.37
SMILES: CC(=O)N/C=C/C=C\c1ccc(N)cc1

29
C12H14N2O
H -0.66 0.08 -1.49
N 1.23 -1.05 -5.47
H -0.69 -0.08 -3.92
H -3.85 1.57 2.56
H 3.26 -1.73 -3.88
O -2.03 1.27 5.25
C 2.41 -1.24 -1.97
C -2.30 1.32 4.06
C -3.58 1.93 3.55
H -1.75 0.92 2.13
C 0.21 -0.32 -2.00
C 2.40 -1.33 -3.36
H -0.00 0.29 4.45
N -1.45 0.85 3.09
H 1.60 -0.56 2.86
H -4.38 1.71 4.25
C 0.48 -0.19 1.05
C 1.41 -0.66 0.20
C 0.66 -0.16 2.48
C -0.21 0.31 3.39
C 1.32 -0.73 -1.26
C 0.19 -0.40 -3.38
H -3.46 3.01 3.51
H 2.33 -1.04 0.63
C 1.28 -0.91 -4.08
H 2.13 -1.08 -5.91
H 3.29 -1.57 -1.43
H 0.62 -0.40 -5.93
H -0.45 0.20 0.64
SMILES: CC(=O)N/C=C\C=C\c1ccc(N)cc1

25
C11H9F3N2
F -0.90 -0.51 4.63
H -0.66 1.96 3.39
H -0.98 2.84 -1.33
H 1.31 -2.63 -2.38
H -0.36 -0.98 -4.09
N 0.31 -0.81 -0.96
C -0.68 2.00 1.26
C -0.47 1.41 2.48
C -0.62 1.83 -1.22
H -0.48 1.44 -3.32
H 0.62 -1.66 1.45
C 0.12 -0.27 -2.14
C 0.26 -0.64 1.41
F 0.66 -1.77 3.85
C 0.23 -0.51 3.91
C 0.00 0.08 2.55
H -1.04 3.01 1.19
C -0.42 1.28 0.07
N 0.67 -2.52 -3.15
H -0.19 -2.95 -2.83
F 1.13 0.19 4.60
H 1.34 -0.67 -3.83
C -0.34 1.06 -2.32
C 0.45 -1.11 -3.37
C 0.04 -0.05 0.14
SMILES: NCc1ccc2ccc(C(F)(F)F)cc2n1

22
C10H8N2O2
H -3.60 -2.23 2.76
H -0.61 0.46 -2.62
N 2.27 1.76 -2.43
C -0.51 0.19 -1.58
C -1.51 -0.49 -0.91
C -1.40 -0.84 0.46
H -2.42 -0.75 -1.44
C -2.53 -1.54 1.08
O 1.47 1.67 -3.36
C 0.76 0.16 0.48
H -3.27 -1.94 0.39
H -0.13 -0.81 2.20
C 0.65 0.53 -0.88
C -2.74 -1.70 2.40
H 2.34 0.45 1.87
C 2.67 1.21 -0.06
C -0.25 -0.52 1.16
H -2.06 -1.29 3.14
C 1.88 1.19 -1.18
H 3.65 1.62 0.07
N 1.99 0.58 0.94
O 3.37 2.30 -2.49
SMILES: C=Cc1ccc2c([N+](=O)[O-])c[nH]c2c1